Isomers, calculated (gas phase, 298.15 K):

C9H14S (±0.009 eV)

isomer: ΔH relative to the lowest isomer listed (eV)
S/C=C/[C@@H]1C[C@H]1C1CCC1: 0.054
S/C=C\[C@@H]1C[C@H]1C1CCC1: 0.000
S/C=C\[C@@H]1C[C@@H]1C1CCC1: 0.014
S/C=C/[C@@H]1C[C@@H]1C1CCC1: 0.067

C11H16N2 (±0.01 eV)

c1n[nH]c2c1[C@@H]1CCCCC[C@H]1C2: 0.014
c1n[nH]c2c1[C@@H]1CCCCC[C@@H]1C2: 0.000

C9H14O (±0.02 eV)

C=CCOC/C=C/C1CC1: 1.723
C#C[C@@H]1CC[C@@H](CCO)C1: 0.882
C=C(C)C(=C=O)CC(C)C: 0.088
C=CC/C=C/C(=C)COC: 1.257
C=CC[C@@H]1C[C@H]1CC(C)=O: 0.419
CC(C)(C)C=C=C[C@@H]1CO1: 1.666
COCC=C=CC1CCC1: 2.059
C=C(C)CC(=O)/C=C/CC: 0.000
C=CC[C@@H]1C=C(CCO)C1: 1.157
CC(=O)[C@@H]1C=C(C(C)C)C1: 0.288
C=CC/C=C/COCC=C: 1.456
C=CC/C=C/OCCC=C: 1.259